**Vibrations of N#CC[C@@H]1C=C(N)C1, C6H8N2, computed (isolated molecules, harmonic)**

Vibrational wavenumbers, cm⁻¹: 72, 98, 181, 279, 316, 371, 388, 407, 462, 606, 642, 679, 781, 793, 876, 916, 960, 1006, 1037, 1075, 1090, 1126, 1190, 1236, 1265, 1280, 1307, 1383, 1402, 1476, 1481, 1645, 1715, 2296, 3048, 3051, 3060, 3101, 3108, 3211, 3567, 3670
Zero-point energy: 82.4 kcal/mol
Entropy at 298.15 K (vibrations below 60 cm^-1 counted as 60): 365.5 J/(mol K)
Rotational constants (GHz): 3.504, 1.531, 1.282